Enthalpies of isomers, computed (gas phase, 298.15 K)

C14H19N5O2 (±0.04 eV)

| isomer | relative enthalpy (eV) |
| --- | --- |
| NC[C@@H](N)n1cc(COc2ccccc2CC(N)=O)cn1 | 0.000 |
| C=Cc1ncc(NC(=O)CCCCn2cc(CO)cn2)[nH]1 | 0.481 |
| O=C(c1nnc2c(n1)OCCC2)[C@@H]1CC[C@H]2NCN[C@H]2C1 | 1.382 |
| CC(C)C[C@@](C)(COC(=O)c1c[nH]nn1)c1ccnnc1 | 1.745 |
| O[C@@H]1CC[C@H](Oc2ccnnc2)CN(Cc2cn[nH]c2)C1 | 2.446 |
| C[C@@H](c1[nH]ccc1OCc1ccnnc1)[C@@](N)(O)[C@H]1CN1 | 2.491 |
| C#C[C@@]1(C(=O)O)C[C@H](/C=N/c2cn[nH]c2)CN[C@H]1N(C)C | 2.770 |
| COC(=O)c1cc(C#C[C@@]2(NN)CCCNCC2)cnn1 | 3.950 |

C6H12BNO4 (±0.01 eV)

| isomer | relative enthalpy (eV) |
| --- | --- |
| CC(C)/C=N/OC(=O)CB(O)O | 0.000 |
| CC(C)/C=N\OC(=O)CB(O)O | 0.049 |

C12H13NO (±0.01 eV)

| isomer | relative enthalpy (eV) |
| --- | --- |
| N#C[C@@H]1CC[C@@H](Oc2ccccc2)C1 | 0.000 |
| N#C[C@@H]1CC[C@H](Oc2ccccc2)C1 | 0.033 |

C12H15ClN2O3 (±0.012 eV)

| isomer | relative enthalpy (eV) |
| --- | --- |
| CN(C)c1cc(O[C@@H]2COCC[C@]2(Cl)C#N)co1 | 0.000 |
| CN(C)c1cc(O[C@@H]2COCC[C@@]2(Cl)C#N)co1 | 0.029 |